Calculated positions (Å), relaxed positions (Å), forces (kcal/mol/Å, ±0.2) and work on the way back, half of force times distance (kcal/mol), distorted molecules. Atoms in the order of the SMILES, hydrogens last

COP(OC)OCc1ccco1:

atom x y z x0 y0 z0 Fx Fy Fz work
C1 -0.546 2.467 -0.715 -0.616 2.493 -0.576 -147.4 98.6 256.4 24.3
O2 -0.859 1.366 -1.204 -0.892 1.290 -1.295 -36.0 -196.7 -89.4 12.1
P3 0.419 0.495 -1.763 0.401 0.515 -1.920 11.2 25.7 -122.2 9.7
O4 -0.292 -0.826 -2.668 -0.436 -0.693 -2.606 -4.0 47.3 45.7 4.9
C5 -1.091 -0.434 -3.713 -1.152 -0.378 -3.797 -59.4 10.9 -134.8 7.8
O6 1.055 -0.355 -0.683 0.987 -0.291 -0.660 -29.9 -35.5 60.7 0.6
C7 -0.016 -1.125 0.127 0.136 -1.101 0.173 157.1 -5.5 36.8 12.7
C8 0.429 -0.871 1.497 0.545 -0.947 1.584 47.7 -95.5 95.4 10.5
C9 1.024 -1.658 2.559 1.187 -1.761 2.458 43.7 -104.6 -111.0 14.6
C10 1.358 -0.931 3.741 1.307 -1.028 3.682 -100.8 38.6 -189.0 6.3
C11 0.775 0.208 3.394 0.731 0.176 3.450 -19.4 90.7 4.0 -0.9
O12 0.260 0.293 2.047 0.255 0.245 2.179 0.8 57.7 77.0 3.7
H13 -1.538 3.140 -0.606 -1.529 3.080 -0.562 49.2 -26.9 -9.8 0.8
H14 0.147 3.030 -1.009 0.174 3.068 -1.065 135.1 92.3 -77.0 5.7
H15 -0.282 2.312 0.538 -0.312 2.260 0.443 -10.1 14.7 -67.9 3.0
H16 -0.663 0.354 -4.523 -0.540 0.223 -4.473 4.1 -42.2 43.3 4.1
H17 -1.428 -1.382 -4.420 -1.398 -1.319 -4.280 28.4 47.6 45.9 5.1
H18 -2.105 0.114 -3.638 -2.065 0.164 -3.558 30.0 -23.2 34.6 1.4
H19 0.216 -2.094 -0.188 0.244 -2.141 -0.127 -14.2 -35.7 -4.4 0.5
H20 -0.901 -0.735 0.012 -0.902 -0.798 0.039 -109.8 40.0 -31.4 -1.6
H21 1.549 -2.751 2.291 1.536 -2.758 2.252 -41.8 66.7 19.7 -0.3
H22 1.742 -1.401 4.462 1.759 -1.352 4.602 67.9 -58.7 137.6 8.8
H23 0.650 1.112 4.003 0.582 1.051 4.056 -2.3 -6.3 -20.0 -0.3

Sum of the work: 133.5 kcal/mol. Energy above the relaxed shape: 136.3 kcal/mol

O=C[C@H]1CCC=C1C(F)F:

atom x y z x0 y0 z0 Fx Fy Fz work
O1 0.468 2.554 0.682 0.538 2.525 0.791 38.3 -117.6 84.6 7.7
C2 0.644 1.396 1.291 0.632 1.397 1.214 -20.3 86.9 -74.5 3.0
C3 -0.294 0.256 0.807 -0.322 0.279 0.836 -26.6 5.6 78.7 1.6
C4 -1.404 0.658 -0.135 -1.480 0.758 -0.052 -135.0 120.0 197.7 19.3
C5 -0.938 0.531 -1.366 -1.009 0.520 -1.499 21.6 -88.0 -277.7 18.2
C6 0.148 -0.724 -1.399 0.024 -0.559 -1.342 -126.5 201.5 284.9 32.6
C7 0.389 -0.673 -0.033 0.393 -0.709 -0.068 90.3 -116.6 -117.7 4.3
C8 1.485 -1.643 0.414 1.390 -1.693 0.414 -122.0 -9.8 -12.4 6.0
F9 0.787 -2.447 1.364 0.834 -2.509 1.353 31.0 -4.0 -12.2 0.9
F10 2.297 -0.896 1.080 2.431 -1.061 1.036 74.8 5.4 28.9 3.9
H11 1.491 1.081 2.028 1.448 1.119 1.897 -32.0 27.4 -26.4 2.9
H12 -0.704 -0.301 1.735 -0.653 -0.200 1.760 16.4 21.1 -28.0 1.1
H13 -1.745 1.898 0.061 -1.729 1.797 0.141 27.0 -78.3 -7.6 3.9
H14 -2.421 0.188 0.163 -2.354 0.141 0.149 44.7 1.9 -17.5 1.6
H15 -0.535 1.395 -1.888 -0.552 1.415 -1.925 10.5 4.1 10.1 -0.2
H16 -1.747 0.176 -2.184 -1.823 0.225 -2.160 28.2 20.0 41.0 -0.1
H17 0.371 -1.074 -2.210 0.432 -1.130 -2.165 71.6 -103.0 -189.3 0.8
H18 1.823 -2.320 -0.443 1.799 -2.316 -0.378 8.0 23.4 37.4 1.2

Sum of the work: 108.8 kcal/mol. Energy above the relaxed shape: 109.3 kcal/mol